## Bond strengths, computed (gas phase, 298.15 K, ±2 kJ/mol)

### Cc1cc(N)cc(Br)c1

{"bond": "C-C", "radicals_formed": "[CH3] + Nc1c[c]cc(Br)c1", "bond_dissociation_enthalpy_kj_per_mol": 432.2}
{"bond": "C-N", "radicals_formed": "Cc1c[c]cc(Br)c1 + [NH2]", "bond_dissociation_enthalpy_kj_per_mol": 436.5}
{"bond": "C-Br", "radicals_formed": "Cc1c[c]cc(N)c1 + [Br]", "bond_dissociation_enthalpy_kj_per_mol": 344.5}
{"bond": "C-H", "radicals_formed": "[CH2]c1cc(N)cc(Br)c1 + [H]", "bond_dissociation_enthalpy_kj_per_mol": 376.3}
{"bond": "C-H", "radicals_formed": "Cc1[c]c(N)cc(Br)c1 + [H]", "bond_dissociation_enthalpy_kj_per_mol": 475.9}
{"bond": "N-H", "radicals_formed": "Cc1cc([NH])cc(Br)c1 + [H]", "bond_dissociation_enthalpy_kj_per_mol": 383.4}
{"bond": "C-H", "radicals_formed": "Cc1cc(N)[c]c(Br)c1 + [H]", "bond_dissociation_enthalpy_kj_per_mol": 480.5}
{"bond": "C-H", "radicals_formed": "Cc1[c]c(Br)cc(N)c1 + [H]", "bond_dissociation_enthalpy_kj_per_mol": 480.8}

### Cc1cc(S)cc(C(C)(C)C)c1

{"bond": "C-C", "radicals_formed": "[CH3] + CC(C)(C)c1c[c]cc(S)c1", "bond_dissociation_enthalpy_kj_per_mol": 430.5}
{"bond": "C-S", "radicals_formed": "Cc1c[c]cc(C(C)(C)C)c1 + [SH]", "bond_dissociation_enthalpy_kj_per_mol": 366.6}
{"bond": "C-C", "radicals_formed": "Cc1c[c]cc(S)c1 + C[C](C)C", "bond_dissociation_enthalpy_kj_per_mol": 410.9}
{"bond": "C-C", "radicals_formed": "C[C](C)c1cc(C)cc(S)c1 + [CH3]", "bond_dissociation_enthalpy_kj_per_mol": 317.9}
{"bond": "C-H", "radicals_formed": "[CH2]c1cc(S)cc(C(C)(C)C)c1 + [H]", "bond_dissociation_enthalpy_kj_per_mol": 374.9}
{"bond": "C-H", "radicals_formed": "Cc1[c]c(S)cc(C(C)(C)C)c1 + [H]", "bond_dissociation_enthalpy_kj_per_mol": 473.0}
{"bond": "S-H", "radicals_formed": "Cc1cc([S])cc(C(C)(C)C)c1 + [H]", "bond_dissociation_enthalpy_kj_per_mol": 334.0}
{"bond": "C-H", "radicals_formed": "Cc1cc(S)[c]c(C(C)(C)C)c1 + [H]", "bond_dissociation_enthalpy_kj_per_mol": 467.6}
{"bond": "C-H", "radicals_formed": "[CH2]C(C)(C)c1cc(C)cc(S)c1 + [H]", "bond_dissociation_enthalpy_kj_per_mol": 429.2}
{"bond": "C-H", "radicals_formed": "Cc1[c]c(C(C)(C)C)cc(S)c1 + [H]", "bond_dissociation_enthalpy_kj_per_mol": 467.8}

### Cc1cc(S)cc(C(F)(F)F)c1

{"bond": "C-C", "radicals_formed": "[CH3] + FC(F)(F)c1c[c]cc(S)c1", "bond_dissociation_enthalpy_kj_per_mol": 436.3}
{"bond": "C-S", "radicals_formed": "Cc1c[c]cc(C(F)(F)F)c1 + [SH]", "bond_dissociation_enthalpy_kj_per_mol": 367.7}
{"bond": "C-C", "radicals_formed": "Cc1c[c]cc(S)c1 + F[C](F)F", "bond_dissociation_enthalpy_kj_per_mol": 460.9}
{"bond": "C-F", "radicals_formed": "Cc1cc(S)cc([C](F)F)c1 + [F]", "bond_dissociation_enthalpy_kj_per_mol": 498.4}
{"bond": "C-H", "radicals_formed": "[CH2]c1cc(S)cc(C(F)(F)F)c1 + [H]", "bond_dissociation_enthalpy_kj_per_mol": 377.1}
{"bond": "C-H", "radicals_formed": "Cc1[c]c(S)cc(C(F)(F)F)c1 + [H]", "bond_dissociation_enthalpy_kj_per_mol": 475.3}
{"bond": "S-H", "radicals_formed": "Cc1cc([S])cc(C(F)(F)F)c1 + [H]", "bond_dissociation_enthalpy_kj_per_mol": 340.3}
{"bond": "C-H", "radicals_formed": "Cc1cc(S)[c]c(C(F)(F)F)c1 + [H]", "bond_dissociation_enthalpy_kj_per_mol": 479.3}
{"bond": "C-H", "radicals_formed": "Cc1[c]c(C(F)(F)F)cc(S)c1 + [H]", "bond_dissociation_enthalpy_kj_per_mol": 479.9}

### Cc1cc(S)cc(CO)c1

{"bond": "C-C", "radicals_formed": "[CH3] + OCc1c[c]cc(S)c1", "bond_dissociation_enthalpy_kj_per_mol": 431.7}
{"bond": "C-S", "radicals_formed": "Cc1c[c]cc(CO)c1 + [SH]", "bond_dissociation_enthalpy_kj_per_mol": 366.8}
{"bond": "C-C", "radicals_formed": "Cc1c[c]cc(S)c1 + [CH2]O", "bond_dissociation_enthalpy_kj_per_mol": 413.9}
{"bond": "C-O", "radicals_formed": "[CH2]c1cc(C)cc(S)c1 + [OH]", "bond_dissociation_enthalpy_kj_per_mol": 340.3}
{"bond": "C-H", "radicals_formed": "[CH2]c1cc(S)cc(CO)c1 + [H]", "bond_dissociation_enthalpy_kj_per_mol": 374.6}
{"bond": "C-H", "radicals_formed": "Cc1[c]c(S)cc(CO)c1 + [H]", "bond_dissociation_enthalpy_kj_per_mol": 472.5}
{"bond": "S-H", "radicals_formed": "Cc1cc([S])cc(CO)c1 + [H]", "bond_dissociation_enthalpy_kj_per_mol": 335.6}
{"bond": "C-H", "radicals_formed": "Cc1cc(S)[c]c(CO)c1 + [H]", "bond_dissociation_enthalpy_kj_per_mol": 475.7}
{"bond": "C-H", "radicals_formed": "Cc1cc(S)cc([CH]O)c1 + [H]", "bond_dissociation_enthalpy_kj_per_mol": 347.0}
{"bond": "O-H", "radicals_formed": "Cc1cc(S)cc(C[O])c1 + [H]", "bond_dissociation_enthalpy_kj_per_mol": 438.9}
{"bond": "C-H", "radicals_formed": "Cc1[c]c(CO)cc(S)c1 + [H]", "bond_dissociation_enthalpy_kj_per_mol": 475.4}

### FC(F)(F)c1cc(S)cc(Cc2ccccc2)c1

{"bond": "C-F", "radicals_formed": "[F] + F[C](F)c1cc(S)cc(Cc2ccccc2)c1", "bond_dissociation_enthalpy_kj_per_mol": 497.8}
{"bond": "C-C", "radicals_formed": "F[C](F)F + Sc1c[c]cc(Cc2ccccc2)c1", "bond_dissociation_enthalpy_kj_per_mol": 460.8}
{"bond": "C-S", "radicals_formed": "FC(F)(F)c1c[c]cc(Cc2ccccc2)c1 + [SH]", "bond_dissociation_enthalpy_kj_per_mol": 367.6}
{"bond": "C-C", "radicals_formed": "FC(F)(F)c1c[c]cc(S)c1 + [CH2]c1ccccc1", "bond_dissociation_enthalpy_kj_per_mol": 383.6}
{"bond": "C-C", "radicals_formed": "[CH2]c1cc(S)cc(C(F)(F)F)c1 + [c]1ccccc1", "bond_dissociation_enthalpy_kj_per_mol": 380.8}
{"bond": "C-H", "radicals_formed": "FC(F)(F)c1[c]c(S)cc(Cc2ccccc2)c1 + [H]", "bond_dissociation_enthalpy_kj_per_mol": 479.1}
{"bond": "S-H", "radicals_formed": "FC(F)(F)c1cc([S])cc(Cc2ccccc2)c1 + [H]", "bond_dissociation_enthalpy_kj_per_mol": 339.3}
{"bond": "C-H", "radicals_formed": "FC(F)(F)c1cc(S)[c]c(Cc2ccccc2)c1 + [H]", "bond_dissociation_enthalpy_kj_per_mol": 474.4}
{"bond": "C-H", "radicals_formed": "FC(F)(F)c1cc(S)cc([CH]c2ccccc2)c1 + [H]", "bond_dissociation_enthalpy_kj_per_mol": 348.5}
{"bond": "C-H", "radicals_formed": "FC(F)(F)c1cc(S)cc(Cc2[c]cccc2)c1 + [H]", "bond_dissociation_enthalpy_kj_per_mol": 471.1}
{"bond": "C-H", "radicals_formed": "FC(F)(F)c1cc(S)cc(Cc2c[c]ccc2)c1 + [H]", "bond_dissociation_enthalpy_kj_per_mol": 471.2}
{"bond": "C-H", "radicals_formed": "FC(F)(F)c1cc(S)cc(Cc2cc[c]cc2)c1 + [H]", "bond_dissociation_enthalpy_kj_per_mol": 472.8}
{"bond": "C-H", "radicals_formed": "FC(F)(F)c1[c]c(Cc2ccccc2)cc(S)c1 + [H]", "bond_dissociation_enthalpy_kj_per_mol": 479.3}

### Fc1cc(Cl)cc(-c2ccccc2)c1

{"bond": "C-F", "radicals_formed": "[F] + Clc1c[c]cc(-c2ccccc2)c1", "bond_dissociation_enthalpy_kj_per_mol": 527.1}
{"bond": "C-Cl", "radicals_formed": "Fc1c[c]cc(-c2ccccc2)c1 + [Cl]", "bond_dissociation_enthalpy_kj_per_mol": 403.8}
{"bond": "C-C", "radicals_formed": "Fc1c[c]cc(Cl)c1 + [c]1ccccc1", "bond_dissociation_enthalpy_kj_per_mol": 495.7}
{"bond": "C-H", "radicals_formed": "Fc1[c]c(Cl)cc(-c2ccccc2)c1 + [H]", "bond_dissociation_enthalpy_kj_per_mol": 491.1}
{"bond": "C-H", "radicals_formed": "Fc1cc(Cl)[c]c(-c2ccccc2)c1 + [H]", "bond_dissociation_enthalpy_kj_per_mol": 481.9}
{"bond": "C-H", "radicals_formed": "Fc1cc(Cl)cc(-c2[c]cccc2)c1 + [H]", "bond_dissociation_enthalpy_kj_per_mol": 471.2}
{"bond": "C-H", "radicals_formed": "Fc1cc(Cl)cc(-c2c[c]ccc2)c1 + [H]", "bond_dissociation_enthalpy_kj_per_mol": 472.0}
{"bond": "C-H", "radicals_formed": "Fc1cc(Cl)cc(-c2cc[c]cc2)c1 + [H]", "bond_dissociation_enthalpy_kj_per_mol": 473.2}
{"bond": "C-H", "radicals_formed": "Fc1[c]c(-c2ccccc2)cc(Cl)c1 + [H]", "bond_dissociation_enthalpy_kj_per_mol": 484.4}